## Enthalpies of isomers (calculated, gas phase, 298.15 K)

### C5H7NOS (±0.18 kcal/mol)

isomer	relative enthalpy (kcal/mol)
C=C[C@H](C#N)[S@@](C)=O	0.5
C=C[C@H](C#N)[S@](C)=O	0.0

### C7H11BClFO4S (±0.2 kcal/mol)

isomer	relative enthalpy (kcal/mol)
COB(O)[C@H]1S[C@]1(C(=O)OC)[C@@](C)(F)Cl	0.0
COB(O)[C@H]1S[C@]1(C(=O)OC)[C@](C)(F)Cl	1.8
COB(O)[C@H]1S[C@@]1(C(=O)OC)[C@@](C)(F)Cl	2.4
COB(O)[C@H]1S[C@@]1(C(=O)OC)[C@](C)(F)Cl	5.6

### C6H9NO3 (±0.2 kcal/mol)

isomer	relative enthalpy (kcal/mol)
O=[N+]([O-])[C@H]1O[C@@H]1C1CCC1	0.0
O=[N+]([O-])[C@H]1O[C@H]1C1CCC1	1.6

### C8H17NO (±0.5 kcal/mol)

isomer	relative enthalpy (kcal/mol)
N[C@H]1CCCC[C@@H]1CCO	15.6
CCN(C=O)CC(C)(C)C	11.6
C/N=C(/CCCO)C(C)C	32.8
CC(=O)NCCCC(C)C	5.0
CC[C@H]1CCNC[C@H]1OC	32.5
CC(C)CC(C)(C)C(N)=O	0.0
CC(C)(C)[C@H]1CNCOC1	27.9
CCC1CCN(OC)CC1	58.8

### C9H14F3NO (±0.2 kcal/mol)

isomer	relative enthalpy (kcal/mol)
C[C@]12C[C@@H](C(F)(F)F)N[C@H]1CCCO2	2.2
C[C@]12C[C@H](C(F)(F)F)N[C@@H]1CCCO2	6.5
C[C@]12C[C@@H](C(F)(F)F)N[C@@H]1CCCO2	6.1
C[C@]12C[C@H](C(F)(F)F)N[C@H]1CCCO2	0.0

### C10H18S2 (±0.5 kcal/mol)

isomer	relative enthalpy (kcal/mol)
C1CSCC[C@H]2SCCC[C@@H]2C1	8.8
S[C@H]1CCC[C@@H]2CCSC[C@H]2C1	5.1
CC(C)(C)[C@]12CCS[C@H]1CCS2	0.0

### C7H8S (±0.4 kcal/mol)

isomer	relative enthalpy (kcal/mol)
C=CCc1cccs1 (2-allylthiophene)	0.0
C#CC[C@H]1C=C(S)C1	54.2

### C11H11BrFN7O4 (±0.3 kcal/mol)

isomer	relative enthalpy (kcal/mol)
C[C@](C/C=N\O)(c1nc(F)nn1C(=O)O)[C@](O)(Br)c1ncncn1	3.4
C[C@](C/C=N\O)(c1nc(F)nn1C(=O)O)[C@@](O)(Br)c1ncncn1	1.7
C[C@](C/C=N/O)(c1nc(F)nn1C(=O)O)[C@@](O)(Br)c1ncncn1	0.0
C[C@](C/C=N/O)(c1nc(F)nn1C(=O)O)[C@](O)(Br)c1ncncn1	3.2